**Computed tautomers (isolated molecules, 298.15 K, from a machine-learned potential, ±0.014 eV)**

| tautomer A | tautomer B | ΔH (A to B) (eV) | ΔG (A to B) (eV) |
| --- | --- | --- | --- |
| C=C(O)SCCC#N | CC(=O)SCCC#N | -0.887 | -0.943 |
| C=C(O)SCCF | CC(=O)SCCF | -0.864 | -0.913 |
| C=C(O)SCCO | CC(=O)SCCO | -0.824 | -0.848 |
| C=C(O)SCCl | CC(=O)SCCl | -0.839 | -0.870 |
| C=C(O)SCF | CC(=O)SCF | -0.807 | -0.842 |
| C=C(O)SCP(C)C | CC(=O)SCP(C)C | -0.882 | -0.906 |
| C=C(O)SCS | CC(=O)SCS | -0.877 | -0.905 |